**Tautomeric equilibria, computed (gas phase, 298.15 K, ±0.016 to 0.04 eV)**

{"tautomer_a": "CC(CS(C)(=O)=O)c1ccc(C(O)=CC(N)=O)nn1", "tautomer_b": "CC(CS(C)(=O)=O)c1ccc(C(=O)CC(N)=O)nn1", "delta_h_a_to_b_ev": 0.062, "delta_g_a_to_b_ev": 0.026}
{"tautomer_a": "CC(CS(C)(=O)=O)c1ccc(C(O)=CC(=N)O)nn1", "tautomer_b": "CC(CS(C)(=O)=O)c1ccc(C(=O)CC(N)=O)nn1", "delta_h_a_to_b_ev": -0.705, "delta_g_a_to_b_ev": -0.724}
{"tautomer_a": "CC(CS(C)(=O)=O)c1ccc(C(=O)C=C(N)O)nn1", "tautomer_b": "CC(CS(C)(=O)=O)c1ccc(C(=O)CC(N)=O)nn1", "delta_h_a_to_b_ev": -0.099, "delta_g_a_to_b_ev": -0.082}
{"tautomer_a": "CC(CS(C)(=O)=O)c1ccc(C(=O)CC(=N)O)nn1", "tautomer_b": "CC(CS(C)(=O)=O)c1ccc(C(=O)CC(N)=O)nn1", "delta_h_a_to_b_ev": -0.544, "delta_g_a_to_b_ev": -0.545}
{"tautomer_a": "CC#Cc1ccn[nH]1", "tautomer_b": "CC#Cc1cc[nH]n1", "delta_h_a_to_b_ev": 0.047, "delta_g_a_to_b_ev": 0.049}
{"tautomer_a": "N=C(O)c1ccc(C(F)(F)F)nc1", "tautomer_b": "NC(=O)c1ccc(C(F)(F)F)nc1", "delta_h_a_to_b_ev": -0.505, "delta_g_a_to_b_ev": -0.518}